Relaxed molecules: calculated positions (Å); atoms in no particular order

| atom | x (Å) | y (Å) | z (Å) |
| --- | --- | --- | --- |
| H1 | 0.474 | 0.670 | 2.766 |
| O2 | 3.092 | 1.341 | -1.944 |
| H3 | 0.843 | 2.231 | 2.023 |
| H4 | 2.848 | -1.105 | -2.379 |
| H5 | -1.985 | -2.084 | -1.271 |
| H6 | -1.205 | -3.652 | -1.035 |
| C7 | 1.631 | 0.568 | 1.008 |
| C8 | -2.691 | 0.344 | 0.538 |
| H9 | -1.457 | -2.573 | 0.343 |
| H10 | 3.209 | -1.308 | -0.663 |
| H11 | -3.401 | -0.461 | 0.514 |
| O12 | 1.707 | 1.151 | -0.223 |
| C13 | -1.209 | -2.610 | -0.717 |
| C14 | -2.692 | 1.601 | 0.034 |
| C15 | 0.530 | 1.206 | 1.822 |
| H16 | -1.087 | 3.177 | 0.215 |
| C17 | -1.449 | 2.188 | 0.435 |
| C18 | 0.094 | -1.999 | -0.953 |
| C19 | 1.178 | -1.509 | -1.147 |
| C20 | -0.792 | 1.240 | 1.147 |
| C21 | 2.501 | 0.601 | -1.223 |
| O22 | -1.539 | 0.102 | 1.221 |
| C23 | 2.486 | -0.905 | -1.373 |
| O24 | 2.393 | -0.266 | 1.402 |
| H25 | -3.477 | 2.056 | -0.542 |

Bonds of each atom but hydrogen, with their lengths:
O2: C21 1.190
C7: O12 1.364, C15 1.511, O24 1.196
C8: H11 1.074, C14 1.354, O22 1.361
O12: C7 1.364, C21 1.390
C13: H5 1.089, H6 1.089, H9 1.089, C18 1.458
C14: C8 1.354, C17 1.432, H25 1.075
C15: H1 1.087, H3 1.090, C7 1.511, C20 1.485
C17: C14 1.432, H16 1.076, C20 1.355
C18: C13 1.458, C19 1.205
C19: C18 1.205, C23 1.458
C20: C15 1.485, C17 1.355, O22 1.363
C21: O2 1.190, O12 1.390, C23 1.514
O22: C8 1.361, C20 1.363
C23: H4 1.088, H10 1.091, C19 1.458, C21 1.514
O24: C7 1.196

Double bonds: O2=C21, C7=O24
Triple bond: C18#C19
Aromatic bonds: C8:C14, C8:O22, C14:C17, C17:C20, C20:O22

SMILES: CC#CCC(=O)OC(=O)Cc1ccco1

Atoms in the order of the SMILES: C13, C18, C19, C23, C21, O2, O12, C7, O24, C15, C20, C17, C14, C8, O22


| atom | x (Å) | y (Å) | z (Å) |
| --- | --- | --- | --- |
| H1 | 1.114 | 2.812 | 0.527 |
| H2 | 2.045 | 1.468 | -0.337 |
| C3 | 0.381 | 0.854 | 0.803 |
| C4 | 1.219 | 1.761 | 0.299 |
| Cl5 | -0.453 | -2.756 | -0.891 |
| O6 | -1.851 | -0.844 | 0.219 |
| H7 | 1.415 | -0.843 | 0.004 |
| H8 | 0.385 | -1.211 | 1.397 |
| O9 | -0.627 | -0.342 | -1.655 |
| H10 | -0.449 | 0.584 | -1.445 |
| H11 | -0.437 | 1.169 | 1.438 |
| C12 | -0.654 | -1.021 | -0.446 |
| C13 | 0.471 | -0.609 | 0.493 |
| H14 | -2.557 | -1.023 | -0.408 |

Bonds of each atom but hydrogen, with their lengths:
C3: C4 1.334, H11 1.082, C13 1.498
C4: H1 1.081, H2 1.083, C3 1.334
Cl5: C12 1.802
O6: C12 1.381, H14 0.961
O9: H10 0.966, C12 1.387
C12: Cl5 1.802, O6 1.381, O9 1.387, C13 1.522
C13: C3 1.498, H7 1.089, H8 1.090, C12 1.522

Double bond: C3=C4

SMILES: C=CCC(O)(O)Cl

Atoms in the order of the SMILES: C4, C3, C13, C12, O6, O9, Cl5


| atom | x (Å) | y (Å) | z (Å) |
| --- | --- | --- | --- |
| F1 | 1.747 | -1.469 | 2.401 |
| F2 | -0.357 | -1.105 | 2.101 |
| C3 | -1.521 | 0.244 | -2.143 |
| H4 | -1.489 | 1.331 | -2.167 |
| H5 | -2.518 | -0.087 | -2.419 |
| C6 | 1.170 | 0.159 | 0.831 |
| H7 | 0.770 | 0.788 | -1.100 |
| H8 | -0.803 | -0.174 | -2.843 |
| F9 | 0.857 | 0.342 | 3.139 |
| S10 | -1.229 | -0.372 | -0.475 |
| C11 | 0.378 | 0.254 | -0.243 |
| C12 | 0.843 | -0.520 | 2.111 |
| H13 | 2.151 | 0.609 | 0.808 |

Bonds of each atom but hydrogen, with their lengths:
F1: C12 1.342
F2: C12 1.335
C3: H4 1.088, H5 1.086, H8 1.086, S10 1.802
C6: C11 1.338, C12 1.485, H13 1.080
F9: C12 1.342
S10: C3 1.802, C11 1.740
C11: C6 1.338, H7 1.083, S10 1.740
C12: F1 1.342, F2 1.335, C6 1.485, F9 1.342

Double bond: C6=C11

SMILES: CS/C=C\C(F)(F)F

Atoms in the order of the SMILES: C3, S10, C11, C6, C12, F2, F9, F1


| atom | x (Å) | y (Å) | z (Å) |
| --- | --- | --- | --- |
| H1 | 1.188 | 2.314 | 1.541 |
| H2 | -1.858 | -1.885 | -1.413 |
| H3 | -2.002 | -2.597 | 0.208 |
| O4 | -2.248 | -0.325 | 1.327 |
| H5 | -2.252 | 1.866 | 0.728 |
| H6 | 0.657 | 0.717 | 0.989 |
| C7 | -0.015 | -2.053 | -0.328 |
| H8 | 0.257 | -2.849 | 1.653 |
| H9 | 1.396 | 3.099 | -0.749 |
| H10 | -2.079 | 2.433 | -0.967 |
| C11 | 0.317 | 1.729 | 1.249 |
| N12 | -0.348 | 2.395 | 0.140 |
| H13 | -0.363 | 1.659 | 2.094 |
| C14 | -1.499 | -1.838 | -0.386 |
| C15 | 0.522 | 2.509 | -1.019 |
| S16 | 1.014 | -1.614 | -1.633 |
| H17 | 2.853 | -2.880 | 1.182 |
| O18 | -1.573 | 0.493 | -0.670 |
| C19 | -1.836 | -0.487 | 0.206 |
| C20 | -1.623 | 1.871 | -0.157 |
| C21 | 2.420 | -2.070 | -0.769 |
| H22 | 0.860 | 1.534 | -1.389 |
| C23 | 0.713 | -2.527 | 0.730 |
| H24 | -0.006 | 3.023 | -1.821 |
| C25 | 2.112 | -2.538 | 0.477 |
| H26 | 3.390 | -1.979 | -1.225 |

Bonds of each atom but hydrogen, with their lengths:
O4: C19 1.205
C7: C14 1.501, S16 1.719, C23 1.369
C11: H1 1.089, H6 1.099, N12 1.455, H13 1.087
N12: C11 1.455, C15 1.454, C20 1.410
C14: H2 1.089, H3 1.087, C7 1.501, C19 1.513
C15: H9 1.089, N12 1.454, H22 1.096, H24 1.089
S16: C7 1.719, C21 1.712
O18: C19 1.341, C20 1.471
C19: O4 1.205, C14 1.513, O18 1.341
C20: H5 1.086, H10 1.086, N12 1.410, O18 1.471
C21: S16 1.712, C25 1.366, H26 1.076
C23: C7 1.369, H8 1.079, C25 1.422
C25: H17 1.078, C21 1.366, C23 1.422

Double bond: O4=C19
Aromatic bonds: C7:S16, C7:C23, S16:C21, C21:C25, C23:C25

SMILES: CN(C)COC(=O)Cc1cccs1

Atoms in the order of the SMILES: C11, N12, C15, C20, O18, C19, O4, C14, C7, C23, C25, C21, S16


| atom | x (Å) | y (Å) | z (Å) |
| --- | --- | --- | --- |
| O1 | -0.203 | 1.916 | 2.261 |
| H2 | -0.649 | -1.516 | 2.310 |
| H3 | -1.128 | 1.398 | 4.394 |
| H4 | -2.072 | 0.422 | 0.424 |
| C5 | -0.168 | -0.433 | -0.315 |
| H6 | -2.064 | -1.349 | 0.307 |
| H7 | 1.699 | -0.696 | 0.869 |
| H8 | 1.264 | 0.798 | -3.822 |
| C9 | -1.448 | -0.468 | 0.479 |
| H10 | 0.149 | 1.909 | 1.370 |
| C11 | 0.629 | -0.604 | 0.755 |
| H12 | 1.194 | -0.959 | -4.020 |
| C13 | 1.651 | -0.149 | -3.457 |
| O14 | -1.098 | 0.553 | 3.940 |
| O15 | -0.817 | -0.151 | -2.572 |
| C16 | 0.063 | -0.280 | -1.756 |
| B17 | -0.593 | 0.676 | 2.685 |
| C18 | -0.514 | -0.591 | 1.751 |
| O19 | 1.372 | -0.295 | -2.060 |
| H20 | 2.730 | -0.182 | -3.544 |

Bonds of each atom but hydrogen, with their lengths:
O1: H10 0.958, B17 1.367
C5: C9 1.507, C11 1.345, C16 1.467
C9: H4 1.088, C5 1.507, H6 1.089, C18 1.583
C11: C5 1.345, H7 1.080, C18 1.516
C13: H8 1.086, H12 1.087, O19 1.432, H20 1.083
O14: H3 0.960, B17 1.358
O15: C16 1.207
C16: C5 1.467, O15 1.207, O19 1.344
B17: O1 1.367, O14 1.358, C18 1.576
C18: H2 1.089, C9 1.583, C11 1.516, B17 1.576
O19: C13 1.432, C16 1.344

Double bonds: C5=C11, O15=C16

SMILES: COC(=O)C1=C[C@@H](B(O)O)C1

Atoms in the order of the SMILES: C13, O19, C16, O15, C5, C11, C18, B17, O14, O1, C9


| atom | x (Å) | y (Å) | z (Å) |
| --- | --- | --- | --- |
| H1 | -0.110 | -0.617 | 1.293 |
| H2 | -3.282 | -1.425 | 0.682 |
| C3 | 1.495 | 0.821 | 1.549 |
| C4 | 0.456 | 0.143 | 0.768 |
| C5 | -2.684 | -0.654 | 0.218 |
| N6 | 3.487 | 2.046 | 3.132 |
| H7 | 0.388 | -0.560 | -3.005 |
| C8 | -0.869 | -0.358 | -1.306 |
| H9 | 3.028 | 0.651 | 4.568 |
| O10 | -1.671 | -1.221 | -0.498 |
| C11 | -1.218 | -1.964 | -3.250 |
| O12 | -1.765 | -3.102 | -2.612 |
| C13 | 2.222 | 1.922 | 1.088 |
| H14 | 3.760 | 3.338 | 1.556 |
| H15 | -2.011 | -1.278 | -3.569 |
| C16 | 3.190 | 2.485 | 1.904 |
| C17 | -2.958 | 0.639 | 0.368 |
| H18 | 0.720 | 1.125 | -1.078 |
| C19 | -0.217 | -1.220 | -2.379 |
| H20 | -2.035 | -2.821 | -1.735 |
| C21 | 2.787 | 1.000 | 3.572 |
| C22 | 0.167 | 0.383 | -0.513 |
| H23 | -2.358 | 1.430 | -0.054 |
| H24 | -3.818 | 0.911 | 0.958 |
| H25 | 2.039 | 2.348 | 0.112 |
| H26 | 0.457 | -1.936 | -1.906 |
| H27 | -0.722 | -2.332 | -4.146 |
| H28 | -1.537 | 0.362 | -1.794 |
| C29 | 1.797 | 0.365 | 2.831 |
| H30 | 1.267 | -0.481 | 3.249 |

Bonds of each atom but hydrogen, with their lengths:
C3: C4 1.466, C13 1.398, C29 1.394
C4: H1 1.083, C3 1.466, C22 1.335
C5: H2 1.080, O10 1.364, C17 1.330
N6: C16 1.338, C21 1.333
C8: O10 1.429, C19 1.523, C22 1.500, H28 1.097
O10: C5 1.364, C8 1.429
C11: O12 1.415, H15 1.096, C19 1.521, H27 1.088
O12: C11 1.415, H20 0.960
C13: C3 1.398, C16 1.386, H25 1.081
C16: N6 1.338, C13 1.386, H14 1.083
C17: C5 1.330, H23 1.079, H24 1.078
C19: H7 1.092, C8 1.523, C11 1.521, H26 1.091
C21: N6 1.333, H9 1.083, C29 1.390
C22: C4 1.335, C8 1.500, H18 1.084
C29: C3 1.394, C21 1.390, H30 1.082

Double bonds: C4=C22, C5=C17
Aromatic bonds: C3:C13, C3:C29, N6:C16, N6:C21, C13:C16, C21:C29

SMILES: C=CO[C@@H](/C=C/c1ccncc1)CCO

Atoms in the order of the SMILES: C17, C5, O10, C8, C22, C4, C3, C13, C16, N6, C21, C29, C19, C11, O12


| atom | x (Å) | y (Å) | z (Å) |
| --- | --- | --- | --- |
| H1 | -0.754 | 2.444 | -2.345 |
| H2 | 5.026 | -0.716 | 2.904 |
| H3 | -2.313 | -0.722 | -0.987 |
| H4 | 1.749 | -2.582 | 0.993 |
| H5 | -1.530 | 2.970 | -1.017 |
| C6 | -2.380 | 1.313 | -1.854 |
| C7 | -0.088 | -0.884 | 0.343 |
| H8 | 1.006 | -1.950 | 2.457 |
| C9 | -1.760 | 0.211 | -1.049 |
| H10 | -2.543 | 0.942 | -2.869 |
| C11 | 1.673 | -1.704 | 1.631 |
| C12 | 2.982 | -1.298 | 2.120 |
| N13 | -1.669 | 2.575 | -1.937 |
| C14 | 4.069 | -0.992 | 2.539 |
| H15 | -3.379 | 1.505 | -1.456 |
| O16 | 1.119 | -0.614 | 0.881 |
| H17 | 0.027 | 1.166 | -0.421 |
| O18 | -0.647 | -1.944 | 0.478 |
| C19 | -0.592 | 0.280 | -0.411 |

Bonds of each atom but hydrogen, with their lengths:
C6: C9 1.499, H10 1.093, N13 1.451, H15 1.092
C7: O16 1.349, O18 1.206, C19 1.476
C9: H3 1.086, C6 1.499, C19 1.333
C11: H4 1.088, H8 1.090, C12 1.455, O16 1.434
C12: C11 1.455, C14 1.204
N13: H1 1.010, H5 1.011, C6 1.451
C14: H2 1.061, C12 1.204
O16: C7 1.349, C11 1.434
O18: C7 1.206
C19: C7 1.476, C9 1.333, H17 1.081

Double bonds: C7=O18, C9=C19
Triple bond: C12#C14

SMILES: C#CCOC(=O)/C=C/CN

Atoms in the order of the SMILES: C14, C12, C11, O16, C7, O18, C19, C9, C6, N13


| atom | x (Å) | y (Å) | z (Å) |
| --- | --- | --- | --- |
| C1 | -2.480 | 2.693 | -0.708 |
| F2 | -1.695 | 3.763 | 1.856 |
| H3 | 2.581 | -4.486 | -1.334 |
| F4 | -1.342 | 1.797 | 2.666 |
| H5 | 1.344 | -0.421 | -1.916 |
| C6 | 1.534 | -3.576 | 0.308 |
| O7 | 0.216 | -0.201 | 0.506 |
| C8 | 2.040 | -2.453 | -1.756 |
| H9 | 1.576 | -4.458 | 0.930 |
| C10 | -1.635 | 1.962 | 0.327 |
| C11 | 2.101 | -3.591 | -0.964 |
| H12 | 1.707 | 1.099 | -0.126 |
| F13 | -3.302 | 2.329 | 1.954 |
| O14 | -2.024 | 3.149 | -1.723 |
| H15 | -1.944 | 0.912 | 0.315 |
| H16 | 0.480 | -2.393 | 1.775 |
| C17 | 1.419 | -1.297 | -1.289 |
| H18 | 0.229 | 3.032 | -0.230 |
| C19 | 0.920 | -2.429 | 0.791 |
| C20 | 0.651 | 1.028 | 0.100 |
| C21 | -0.173 | 2.069 | 0.043 |
| H22 | -3.555 | 2.766 | -0.480 |
| C23 | 0.872 | -1.297 | -0.013 |
| C24 | -1.989 | 2.464 | 1.715 |
| H25 | 2.468 | -2.458 | -2.749 |

Bonds of each atom but hydrogen, with their lengths:
C1: C10 1.523, O14 1.203, H22 1.101
F2: C24 1.339
F4: C24 1.330
C6: H9 1.080, C11 1.393, C19 1.388
O7: C20 1.365, C23 1.379
C8: C11 1.388, C17 1.393, H25 1.081
C10: C1 1.523, H15 1.095, C21 1.493, C24 1.518
C11: H3 1.081, C6 1.393, C8 1.388
F13: C24 1.341
O14: C1 1.203
C17: H5 1.080, C8 1.393, C23 1.388
C19: C6 1.388, H16 1.078, C23 1.389
C20: O7 1.365, H12 1.082, C21 1.329
C21: C10 1.493, H18 1.079, C20 1.329
C23: O7 1.379, C17 1.388, C19 1.389
C24: F2 1.339, F4 1.330, C10 1.518, F13 1.341

Double bonds: C1=O14, C20=C21
Aromatic bonds: C6:C11, C6:C19, C8:C11, C8:C17, C17:C23, C19:C23

SMILES: O=C[C@@H](/C=C\Oc1ccccc1)C(F)(F)F

Atoms in the order of the SMILES: O14, C1, C10, C21, C20, O7, C23, C19, C6, C11, C8, C17, C24, F2, F13, F4